Tautomers (calculated, gas phase, 298.15 K, ±0.4 kcal/mol)

tautomer A: tautomer B, ΔH (A to B) (kcal/mol), ΔG (A to B) (kcal/mol)
- CCC=C(O)NCBr: CCCC(=O)NCBr, -22.0, -22.2
- CCCC(O)=NCBr: CCCC(=O)NCBr, -12.5, -13.2
- CCC1CC(F)=C(O)O1: CCC1CC(F)C(=O)O1, -27.9, -27.4
- CS(=O)CC=O: CS(=O)C=CO, 0.9, 1.9
- C=CCC(C)=NO: C=CCC(C)N=O, 17.8, 17.6